## Conformers (calculated, isolated molecules, atoms numbered as in the SMILES, hydrogens last, ±0.4 kJ/mol)

### O=C1O[C@@H](Br)C[C@H]1O

conformer,shape,ΔE (kJ/mol)
1,C6-C7-O8-H13 148°,0.0
2,C6-C7-O8-H13 168°,3.1
3,C6-C7-O8-H13 50°,3.1

### O=C(Nc1cccnn1)[C@@]12NCC[C@H]1C[C@@H](F)S2

conformer,shape,ΔE (kJ/mol)
1,O1-C2-N3-C4 -3°; C2-N3-C4-C5 -9°; O1-C2-C10-N11 -151°,0.0
2,O1-C2-N3-C4 -1°; C2-N3-C4-C5 -8°; O1-C2-C10-N11 -25°,5.2
3,O1-C2-N3-C4 1°; C2-N3-C4-C5 0°; O1-C2-C10-N11 -79°,9.6

### O=C(Nc1cccnn1)[C@@]12NCC[C@H]1C[C@H](F)S2

conformer,shape,ΔE (kJ/mol)
1,O1-C2-N3-C4 -1°; C2-N3-C4-C5 -7°; O1-C2-C10-N11 -155°; hydrogen bond N3-H···N11 2.07 Å,0.0
2,O1-C2-N3-C4 -2°; C2-N3-C4-C5 -1°; O1-C2-C10-N11 -28°,12.1
3,O1-C2-N3-C4 1°; C2-N3-C4-C5 6°; O1-C2-C10-N11 -97°,18.6

### C=C[C@@H](N)OC/C=C\OC

conformer,shape,ΔE (kJ/mol)
1,C1-C2-C3-N4 -127°; C2-C3-N4-H15 66°; C2-C3-O5-C6 175°; C3-O5-C6-C7 -63°; O5-C6-C7-C8 104°,0.0
2,C1-C2-C3-N4 -113°; C2-C3-N4-H15 60°; C2-C3-O5-C6 81°; C3-O5-C6-C7 -176°; O5-C6-C7-C8 133°,6.3
3,C1-C2-C3-N4 12°; C2-C3-N4-H15 61°; C2-C3-O5-C6 -66°; C3-O5-C6-C7 -99°; O5-C6-C7-C8 113°,7.0
4,C1-C2-C3-N4 121°; C2-C3-N4-H15 59°; C2-C3-O5-C6 67°; C3-O5-C6-C7 -96°; O5-C6-C7-C8 127°,10.9
5,C1-C2-C3-N4 14°; C2-C3-N4-H15 41°; C2-C3-O5-C6 166°; C3-O5-C6-C7 177°; O5-C6-C7-C8 129°,13.8

### CC(=O)N[C@@H]1OC[C@@H](C(C)=O)CN[C@@H]1C(C)(C)C

conformer,shape,ΔE (kJ/mol)
1,C1-C2-N4-C5 -13°; C2-N4-C5-O6 -70°; C7-C8-C9-C10 -53°; N13-C14-C15-C16 -174°,0.0
2,C1-C2-N4-C5 -168°; C2-N4-C5-O6 -92°; C7-C8-C9-C10 -31°; N13-C14-C15-C16 50°,3.9
3,C1-C2-N4-C5 -167°; C2-N4-C5-O6 -94°; C7-C8-C9-C10 -30°; N13-C14-C15-C16 168°,3.9
4,C1-C2-N4-C5 -173°; C2-N4-C5-O6 -96°; C7-C8-C9-C10 -137°; N13-C14-C15-C16 54°,14.3
5,C1-C2-N4-C5 179°; C2-N4-C5-O6 -97°; C7-C8-C9-C10 -53°; N13-C14-C15-C16 -175°,16.2